## Calculated conformers (gas phase, atoms numbered as in the SMILES, hydrogens last, machine-learned potential, ±0.1 kcal/mol)

### CSCC(O)O

conformer  shape                                                                     ΔE (kcal/mol)
1          C1-S2-C3-C4 -82°; S2-C3-C4-O5 72°; C3-C4-O5-H13 -175°; C3-C4-O6-H14 47°   0.00
2          C1-S2-C3-C4 103°; S2-C3-C4-O5 -47°; C3-C4-O5-H13 52°; C3-C4-O6-H14 -172°  1.83
3          C1-S2-C3-C4 81°; S2-C3-C4-O5 -69°; C3-C4-O5-H13 177°; C3-C4-O6-H14 61°    2.39
4          C1-S2-C3-C4 77°; S2-C3-C4-O5 169°; C3-C4-O5-H13 -179°; C3-C4-O6-H14 -61°  2.95

### C[Si](C)(C)C(O)(O)CC1CCC1

conformer  shape                                                                                             ΔE (kcal/mol)
1          C1-Si2-C5-O6 56°; Si2-C5-O6-H22 -176°; Si2-C5-O7-H23 -60°; Si2-C5-C8-C9 180°; C5-C8-C9-C10 -179°  0.00
2          C1-Si2-C5-O6 -76°; Si2-C5-O6-H22 -56°; Si2-C5-O7-H23 178°; Si2-C5-C8-C9 58°; C5-C8-C9-C10 70°     0.08
3          C1-Si2-C5-O6 73°; Si2-C5-O6-H22 -176°; Si2-C5-O7-H23 54°; Si2-C5-C8-C9 -59°; C5-C8-C9-C10 97°     0.83
4          C1-Si2-C5-O6 -177°; Si2-C5-O6-H22 179°; Si2-C5-O7-H23 59°; Si2-C5-C8-C9 178°; C5-C8-C9-C10 -85°   1.72

### C[Si](C)(C)C(O)(O)C[C@@H]1CO1

conformer  shape                                                                                                                             ΔE (kcal/mol)
1          C1-Si2-C5-O6 -57°; Si2-C5-O6-H21 67°; Si2-C5-O7-H22 162°; Si2-C5-C8-C9 175°; C5-C8-C9-C10 134°; hydrogen bond O7-H···O11 2.00 Å   0.00
2          C1-Si2-C5-O6 -64°; Si2-C5-O6-H21 -63°; Si2-C5-O7-H22 -166°; Si2-C5-C8-C9 174°; C5-C8-C9-C10 38°; hydrogen bond O7-H···O11 1.88 Å  0.61
3          C1-Si2-C5-O6 -164°; Si2-C5-O6-H21 51°; Si2-C5-O7-H22 -171°; Si2-C5-C8-C9 -60°; C5-C8-C9-C10 156°                                  0.68